# Conformers (calculated, gas phase, atoms numbered as in the SMILES, hydrogens last, from a machine-learned potential, ±0.004 eV)

## C1CC[C@H]2SCSC[C@H]2OC1

conformer	shape	relative energy (eV)
1	differs in other angles	0.000
2	C3 on C4 equatorial; O10 on C9 axial	0.034
3	C3 on C4 equatorial; O10 on C9 axial	0.034
4	C3 on C4 equatorial; O10 on C9 axial	0.038
5	differs in other angles	0.085

## C=C(CO/C=C/Oc1ccccc1)OC

conformer	shape	relative energy (eV)
1	C1-C2-C3-O4 -17°; C2-C3-O4-C5 -76°; C3-O4-C5-C6 2°; C5-C6-O7-C8 -130°; C6-O7-C8-C9 -164°	0.000
2	C1-C2-C3-O4 134°; C2-C3-O4-C5 -69°; C3-O4-C5-C6 -6°; C5-C6-O7-C8 -133°; C6-O7-C8-C9 -166°	0.027
3	C1-C2-C3-O4 -14°; C2-C3-O4-C5 -80°; C3-O4-C5-C6 9°; C5-C6-O7-C8 134°; C6-O7-C8-C9 164°	0.039
4	C1-C2-C3-O4 -114°; C2-C3-O4-C5 -177°; C3-O4-C5-C6 0°; C5-C6-O7-C8 130°; C6-O7-C8-C9 -18°	0.046
5	C1-C2-C3-O4 -111°; C2-C3-O4-C5 -179°; C3-O4-C5-C6 0°; C5-C6-O7-C8 -3°; C6-O7-C8-C9 -85°	0.149